**Conformers (calculated, gas phase, atoms numbered as in the SMILES, hydrogens last, from a machine-learned potential, ±0.004 eV)**

N#C[C@H](CC(F)F)c1ccccc1

{"conformer": "1", "shape": "C2-C3-C4-C5 60°; C3-C4-C5-F6 60°; C2-C3-C8-C9 31°", "relative_energy_ev": 0.000}
{"conformer": "2", "shape": "C2-C3-C4-C5 177°; C3-C4-C5-F6 -175°; C2-C3-C8-C9 -138°", "relative_energy_ev": 0.003}
{"conformer": "3", "shape": "C2-C3-C4-C5 79°; C3-C4-C5-F6 -57°; C2-C3-C8-C9 -155°", "relative_energy_ev": 0.078}
{"conformer": "4", "shape": "C2-C3-C4-C5 -74°; C3-C4-C5-F6 63°; C2-C3-C8-C9 -154°", "relative_energy_ev": 0.080}
{"conformer": "5", "shape": "C2-C3-C4-C5 169°; C3-C4-C5-F6 72°; C2-C3-C8-C9 51°", "relative_energy_ev": 0.119}

N#C[C@H](CC(N)=O)c1ccc(N)cc1

{"conformer": "1", "shape": "C2-C3-C4-C5 169°; C3-C4-C5-N6 136°; C4-C5-N6-H18 -11°; C2-C3-C8-C9 -147°; C10-C11-N12-H22 26°", "relative_energy_ev": 0.000}
{"conformer": "2", "shape": "C2-C3-C4-C5 68°; C3-C4-C5-N6 -97°; C4-C5-N6-H18 17°; C2-C3-C8-C9 -155°; C10-C11-N12-H22 27°", "relative_energy_ev": 0.046}
{"conformer": "3", "shape": "C2-C3-C4-C5 68°; C3-C4-C5-N6 -98°; C4-C5-N6-H18 18°; C2-C3-C8-C9 24°; C10-C11-N12-H22 157°", "relative_energy_ev": 0.049}
{"conformer": "4", "shape": "C2-C3-C4-C5 -77°; C3-C4-C5-N6 61°; C4-C5-N6-H18 -175°; C2-C3-C8-C9 -16°; C10-C11-N12-H22 -26°", "relative_energy_ev": 0.098}

N#C[C@H](CC1CC1)[N+](=O)[O-]

{"conformer": "1", "shape": "C2-C3-C4-C5 -59°; C3-C4-C5-C6 -155°; C2-C3-N8-O9 -170°", "relative_energy_ev": 0.000}
{"conformer": "2", "shape": "C2-C3-C4-C5 179°; C3-C4-C5-C6 157°; C2-C3-N8-O9 -124°", "relative_energy_ev": 0.008}
{"conformer": "3", "shape": "C2-C3-C4-C5 180°; C3-C4-C5-C6 -150°; C2-C3-N8-O9 -120°", "relative_energy_ev": 0.023}
{"conformer": "4", "shape": "C2-C3-C4-C5 64°; C3-C4-C5-C6 -87°; C2-C3-N8-O9 -142°", "relative_energy_ev": 0.033}